Calculated positions (Å) and forces (kJ/mol/Å, ±0.9), one bond to hydrogen stretched or pressed. Atoms in the order of the SMILES, hydrogens last

molecule,bond,relaxed length (Å),length (Å),"force on H, away from its neighbour (kJ/mol/Å)",energy above the relaxed shape (kJ/mol)
O/N=C(/[SiH3])COC(F)(F)F,Si4–H14,1.469,1.292,483.9,37.4

## O/N=C(/[SiH3])COC(F)(F)F

atom x y z Fx Fy Fz
O1 -2.131 0.255 1.829 -2.0 -0.1 1.2
N2 -1.979 -0.770 0.879 -0.4 -1.9 -1.1
C3 -0.908 -0.601 0.197 7.0 7.0 0.5
Si4 -0.565 -1.902 -1.118 353.4 306.0 -18.0
C5 -0.005 0.566 0.454 -1.0 -1.0 1.8
O6 1.081 0.449 -0.479 1.2 2.0 0.0
C7 2.015 1.404 -0.387 0.2 -2.9 -3.0
F8 2.936 1.172 -1.303 -1.6 0.6 1.9
F9 1.516 2.627 -0.590 -0.8 1.0 -0.6
F10 2.606 1.426 0.811 1.2 -0.3 1.5
H11 -2.953 0.017 2.265 0.9 0.2 -0.5
H12 0.718 -2.566 -0.828 3.9 2.5 0.1
H13 -0.500 -1.259 -2.441 2.9 3.5 -1.8
H14 -1.539 -2.750 -1.068 -364.9 -317.3 18.6
H15 0.374 0.542 1.476 -0.6 0.5 -1.1
H16 -0.534 1.506 0.297 0.5 0.1 0.3